# Acidities of CS(=O)(=O)CS(=O)(=O)NCC#N (calculated, gas phase, 298.15 K, from a machine-learned potential, ±0.5 kcal/mol)

{"ion_formed": "CS(=O)(=O)CS(=O)(=O)[N-]CC#N", "atom": "N", "deprotonation_enthalpy_kcal_per_mol": 324.4}
{"ion_formed": "CS(=O)(=O)[CH-]S(=O)(=O)NCC#N", "atom": "C", "deprotonation_enthalpy_kcal_per_mol": 327.4}
{"ion_formed": "[CH2-]S(=O)(=O)CS(=O)(=O)NCC#N", "atom": "C", "deprotonation_enthalpy_kcal_per_mol": 346.7}
{"ion_formed": "CS(=O)(=O)CS(=O)(=O)N[CH-]C#N", "atom": "C", "deprotonation_enthalpy_kcal_per_mol": 346.8}